# Proton affinities, computed (isolated molecules, 298.15 K, from a machine-learned potential, ±0.02 eV)

## Sc1nc(C2CC2)c[nH]1

ion formed,atom,proton affinity (eV)
Sc1[nH]cc(C2CC2)[nH+]1,N,9.992
[SH2+]c1nc(C2CC2)c[nH]1,S,8.056

## Sc1nc(Cl)c[nH]1

ion formed,atom,proton affinity (eV)
Sc1[nH]cc(Cl)[nH+]1,N,9.487
[SH2+]c1nc(Cl)c[nH]1,S,7.676